# Calculated conformers of CS[C@H](F)CCN (gas phase, atoms numbered as in the SMILES, hydrogens last, machine-learned potential, ±0.1 kcal/mol)

conformer,shape,ΔE (kcal/mol)
1,C1-S2-C3-F4 -66°; S2-C3-C5-C6 -175°; C3-C5-C6-N7 65°; C5-C6-N7-H16 73°,0.00
2,C1-S2-C3-F4 -64°; S2-C3-C5-C6 -57°; C3-C5-C6-N7 -53°; C5-C6-N7-H16 80°,0.70
3,C1-S2-C3-F4 -66°; S2-C3-C5-C6 176°; C3-C5-C6-N7 60°; C5-C6-N7-H16 -68°,0.94
4,C1-S2-C3-F4 -65°; S2-C3-C5-C6 -177°; C3-C5-C6-N7 -180°; C5-C6-N7-H16 -56°,1.10
5,C1-S2-C3-F4 -64°; S2-C3-C5-C6 -177°; C3-C5-C6-N7 -180°; C5-C6-N7-H16 67°,1.13